Proton affinity by substituent, calculated (gas phase, 298.15 K, ±2 kJ/mol)

substituent: molecule | product | proton affinity (kJ/mol)
methoxy: COc1ccnc(S(C)(=O)=O)n1 | COc1cc[nH+]c(S(C)(=O)=O)n1 | 907
cyclopropyl: CS(=O)(=O)c1nccc(C2CC2)n1 | CS(=O)(=O)c1nc(C2CC2)cc[nH+]1 | 911
carboxy: CS(=O)(=O)c1nccc(C(=O)O)n1 | CS(=O)(=O)c1nc(C(=O)O)cc[nH+]1 | 855
ethyl: CCc1ccnc(S(C)(=O)=O)n1 | CCc1cc[nH+]c(S(C)(=O)=O)n1 | 900
trifluoromethyl: CS(=O)(=O)c1nccc(C(F)(F)F)n1 | CS(=O)(=O)c1nc(C(F)(F)F)cc[nH+]1 | 850